Computed bonds broken and formed (gas phase, 298.15 K, bond dissociation enthalpies in kcal/mol, ±0.5 kcal/mol)

CC(C)CC(O)CBr + C (methane) -> CC(C)(C)CC(O)CBr + [H][H] (hydrogen); broken C-H in CC(C)CC(O)CBr 95.8, C-H in C (methane) 104.7; formed C-C in CC(C)(C)CC(O)CBr 85.5, H-H in [H][H] (hydrogen) 104.1; ΔH 200.5 - 189.6 = 10.9 kcal/mol

CC(C)CC(O)CC(C)C + CCl (chloromethane) -> CC(C)CC(O)CC(C)(C)C + Cl (hydrogen chloride); broken C-H in CC(C)CC(O)CC(C)C 95.8, C-Cl in CCl (chloromethane) 83.6; formed C-C in CC(C)CC(O)CC(C)(C)C 84.7, H-Cl in Cl (hydrogen chloride) 103.0; ΔH 179.4 - 187.7 = -8.3 kcal/mol

CC(C)CC(O)CC=O + [H][H] (hydrogen) -> CCC (propane) + CC(O)CC=O; broken C-C in CC(C)CC(O)CC=O 88.7, H-H in [H][H] (hydrogen) 104.1; formed C-H in CCC (propane) 98.4, C-H in CC(O)CC=O 102.9; ΔH 192.8 - 201.3 = -8.5 kcal/mol

CC(C)CC(O)CS + O (water) -> CO (methanol) + CCCC(O)CS; broken C-C in CC(C)CC(O)CS 88.3, O-H in O (water) 118.6; formed C-O in CO (methanol) 91.8, C-H in CCCC(O)CS 98.4; ΔH 206.9 - 190.2 = 16.7 kcal/mol